**Bond strengths (computed, gas phase, 298.15 K, ±0.4 kcal/mol)**

C=C(C)C(Cl)CC:

bond: radicals formed, bond dissociation enthalpy (kcal/mol)
C-Cl: C=C(C)[CH]CC + [Cl], 73.1
C-C: C=C(C)[CH]Cl + [CH2]C, 75.6
C-H: C=C(C)[C](Cl)CC + [H], 85.3
C-H: [CH2]C(=C)C(Cl)CC + [H], 89.6
C-C: [CH2]C(Cl)C(=C)C + [CH3], 90.1
C-C: C=[C]C + CC[CH]Cl, 96.7
C-H: C=C(C)C(Cl)[CH]C + [H], 98.0
C-C: C=[C]C(Cl)CC + [CH3], 99.7
C-H: [CH2]CC(Cl)C(=C)C + [H], 101.6
C-H: [CH]=C(C)C(Cl)CC + [H], 112.4

O=C(O)CCC(O)Br:

C-Br: O=C(O)CC[CH]O + [Br], 67.9
C-C: [CH2]C(=O)O + [CH2]C(O)Br, 85.8
C-C: [CH2]CC(=O)O + O[CH]Br, 90.0
C-C: O=[C]O + [CH2]CC(O)Br, 94.1
C-H: O=C(O)[CH]CC(O)Br + [H], 94.6
C-H: O=C(O)CC[C](O)Br + [H], 94.9
C-O: O=C(O)CC[CH]Br + [OH], 97.5
C-H: O=C(O)C[CH]C(O)Br + [H], 98.0
O-H: [O]C(Br)CCC(=O)O + [H], 105.8
C-O: O=[C]CCC(O)Br + [OH], 110.6
O-H: [O]C(=O)CCC(O)Br + [H], 111.1